Proton affinities (calculated, isolated molecules, 298.15 K, ±0.5 kcal/mol):

**C#CCC(N)[SiH3]**

{"ion_formed": "C#CCC([NH3+])[SiH3]", "atom": "N", "proton_affinity_kcal_per_mol": 219.3}

**O=CC(CC1CO1)[N+](=O)[O-]**

{"ion_formed": "O=CC(CC1C[OH+]1)[N+](=O)[O-]", "atom": "O", "proton_affinity_kcal_per_mol": 195.4}